## Geometry of N[C@@H]1CC(=O)N([N+](=O)[O-])C1, C4H7N3O3, calculated (gas phase, Å, at the energy minimum)

Rotational constants (GHz): 2.207, 1.176, 0.869

17
C4H7N3O3
H -0.682 -2.572 0.227
H -0.057 0.494 1.905
C 0.180 -0.166 1.070
O 2.939 1.411 -0.493
N 2.285 0.877 0.371
H -1.656 0.247 -1.694
N -0.787 -1.809 -0.428
O 2.644 0.590 1.503
H -1.935 -0.595 0.923
C 0.242 1.006 -1.033
C -1.063 -0.559 0.267
H -1.550 -2.049 -1.048
C -1.181 0.555 -0.767
N 0.976 0.530 0.072
H -1.724 1.414 -0.369
O 0.646 1.658 -1.951
H 0.720 -1.031 1.445